Reaction enthalpies from bond strengths (calculated, gas phase, 298.15 K, bond dissociation enthalpies in kcal/mol, ±0.6 kcal/mol):

NCC(CCF)Oc1ccccc1 + [H][H] (hydrogen) -> CCF + NCCOc1ccccc1; broken C-C in NCC(CCF)Oc1ccccc1 88.2, H-H in [H][H] (hydrogen) 104.1; formed C-H in CCF 102.9, C-H in NCCOc1ccccc1 96.6; ΔH 192.3 - 199.5 = -7.2 kcal/mol